## Bonds broken and formed, calculated (gas phase, 298.15 K, bond dissociation enthalpies in kJ/mol, machine-learned potential, ±2 kJ/mol)

CC#CCOC(C)=N + hydrogen chloride, Cl -> CC#CCCl + CC(=N)O; broken C-O in CC#CCOC(C)=N 276, Cl-H in hydrogen chloride, Cl 431; formed C-Cl in CC#CCCl 293, O-H in CC(=N)O 422; ΔH 707 - 715 = -8 kJ/mol

CC(=N)OCB(O)O + hydrogen sulfide, S -> methanethiol, CS + N=COCB(O)O; broken C-C in CC(=N)OCB(O)O 403, S-H in hydrogen sulfide, S 380; formed C-S in methanethiol, CS 311, C-H in N=COCB(O)O 423; ΔH 783 - 734 = 49 kJ/mol